# Conformers of N[C@@H](C=O)C(=O)OCS (calculated, isolated molecules, atoms numbered as in the SMILES, hydrogens last, from a machine-learned potential, ±0.4 kJ/mol)

| conformer | shape | energy above the lowest (kJ/mol) |
| --- | --- | --- |
| 1 | H10-N1-C2-C3 2°; N1-C2-C3-O4 0°; N1-C2-C5-O6 -11°; C2-C5-O7-C8 177°; C5-O7-C8-S9 -77°; hydrogen bond N1-H···O4 2.21 Å; hydrogen bond N1-H···O6 2.25 Å | 0.0 |
| 2 | H10-N1-C2-C3 -82°; N1-C2-C3-O4 129°; N1-C2-C5-O6 -23°; C2-C5-O7-C8 175°; C5-O7-C8-S9 79° | 4.4 |
| 3 | H10-N1-C2-C3 -5°; N1-C2-C3-O4 3°; N1-C2-C5-O6 -6°; C2-C5-O7-C8 180°; C5-O7-C8-S9 172°; hydrogen bond N1-H···O4 2.20 Å; hydrogen bond N1-H···O6 2.25 Å | 9.7 |
| 4 | H10-N1-C2-C3 157°; N1-C2-C3-O4 -19°; N1-C2-C5-O6 -162°; C2-C5-O7-C8 177°; C5-O7-C8-S9 -77° | 9.9 |
| 5 | H10-N1-C2-C3 155°; N1-C2-C3-O4 -19°; N1-C2-C5-O6 -117°; C2-C5-O7-C8 -177°; C5-O7-C8-S9 78° | 12.8 |